Computed conformers of C[S@@](=O)C[C@@](N)(O)CC#N (isolated molecules, atoms numbered as in the SMILES, hydrogens last, machine-learned potential, ±0.4 kJ/mol)

conformer: shape, relative energy (kJ/mol)
1: C1-S2-C4-C5 -159°; S2-C4-C5-N6 -57°; C4-C5-N6-H16 -178°; C4-C5-O7-H18 -49°; C4-C5-C8-C9 -54°; hydrogen bond O7-H···O3 1.89 Å, 0.00
2: C1-S2-C4-C5 -99°; S2-C4-C5-N6 -176°; C4-C5-N6-H16 179°; C4-C5-O7-H18 56°; C4-C5-C8-C9 53°; hydrogen bond O7-H···O3 1.85 Å, 2.54
3: C1-S2-C4-C5 -156°; S2-C4-C5-N6 -54°; C4-C5-N6-H16 -173°; C4-C5-O7-H18 -55°; C4-C5-C8-C9 177°; hydrogen bond O7-H···O3 1.92 Å, 2.87
4: C1-S2-C4-C5 -169°; S2-C4-C5-N6 74°; C4-C5-N6-H16 -47°; C4-C5-O7-H18 -81°; C4-C5-C8-C9 -53°; hydrogen bond N6-H···O3 2.07 Å, 5.24
5: C1-S2-C4-C5 -160°; S2-C4-C5-N6 -52°; C4-C5-N6-H16 74°; C4-C5-O7-H18 -49°; C4-C5-C8-C9 65°; hydrogen bond O7-H···O3 1.88 Å, 5.89